**Calculated geometry (gas phase, Å, at the energy minimum)**

**Brc1cccc(NCc2ccccc2)c1, C13H12BrN**

27
Brc1cccc(NCc2ccccc2)c1
C 0.3721 -0.2585 3.7896
C 0.2612 1.7854 -3.4617
C 1.5969 1.5720 -3.1250
C -0.6893 -0.9288 1.2930
C -1.2779 -1.3242 -0.0439
C 1.8644 0.7475 -2.0459
H 0.0195 2.4216 -4.3014
C 0.1201 -1.8293 1.9820
H 1.2787 -2.2045 3.7476
C -0.4728 0.3590 -1.6508
H 2.3989 2.0293 -3.6829
H 0.7869 0.0042 4.7523
C 0.6469 -1.4996 3.2258
C -0.4299 0.6466 3.1030
H 1.1257 -0.4860 -0.4607
C 0.8627 0.1360 -1.3022
C -0.7603 1.1940 -2.7397
H 0.3487 -2.7903 1.5374
H -0.6392 1.6165 3.5321
H -1.5670 1.0211 1.3148
H -1.7925 1.3730 -3.0125
C -0.9582 0.3136 1.8605
Br 3.6635 0.4314 -1.5544
H -0.6228 -2.0686 -0.5120
H -2.3785 -0.2516 -1.4412
N -1.5164 -0.2027 -0.9277
H -2.2413 -1.8072 0.1239

Rotational constants (GHz): 0.616, 0.292, 0.221

**CC(=O)Oc1c[nH]c(Cl)n1, C5H5ClN2O2**

15
CC(=O)Oc1c[nH]c(Cl)n1
H 3.6045 0.4963 -1.1283
O 0.6914 0.6062 0.3273
Cl -4.0085 0.3187 1.8884
H -0.8411 -1.5063 -1.1994
H 3.3307 0.4807 0.6280
O 1.3683 -0.7446 -1.3506
C 1.6050 0.1136 -0.5454
N -2.4813 -0.8920 0.0727
H -3.2294 -1.4849 -0.2352
C -1.1866 -0.8652 -0.4162
C -0.5825 0.1102 0.3284
C 2.9256 0.7864 -0.3350
N -1.4344 0.6737 1.2345
C -2.5589 0.0418 1.0435
H 2.7973 1.8655 -0.3127

Rotational constants (GHz): 4.361, 0.525, 0.470

**ClCCO/C=C/C1CC1, C7H11ClO**

20
ClCCO/C=C/C1CC1
H -1.3224 1.1778 0.5269
C -0.1586 0.5163 2.9613
H 0.0194 1.3487 -3.7448
H 1.9401 0.3616 2.2693
H 1.5337 -0.7580 3.6519
H -1.3858 0.2720 -3.8745
H 0.5292 -1.2201 -0.0093
C 1.1773 -0.1616 2.8262
H -0.2619 1.4945 2.5177
C -0.0403 -0.5054 0.5705
H -0.4351 -1.1842 -2.0924
H -0.7089 0.3741 3.8782
C -0.7348 0.4633 -0.0308
O -0.8236 0.7131 -1.3638
C -0.3337 0.3310 -3.6162
H -0.4319 -1.5902 2.4122
C -0.0094 -0.6635 2.0445
C -0.0912 -0.1534 -2.2074
H 0.9737 -0.1128 -1.9657
Cl 0.5639 -0.7032 -4.7537

Rotational constants (GHz): 4.732, 0.409, 0.388

**C#CCC(=N)CC(F)F, C6H7F2N**

16
C#CCC(=N)CC(F)F
C 1.0179 -1.0975 -0.5865
F 2.2462 -0.1555 1.2066
C -0.6281 0.3228 0.8027
H -0.5724 -0.4456 1.5765
H 3.1741 -0.8739 -0.3931
H 0.1299 1.0628 1.0635
H 1.1580 -1.4226 -1.6149
H -4.0036 1.8924 0.7496
C -3.0412 1.4444 0.7645
C -1.9470 0.9418 0.8053
H -1.8042 0.3116 -1.4259
F 2.2982 0.8783 -0.7166
C -0.2616 -0.2988 -0.5354
H 0.9340 -1.9836 0.0461
C 2.2521 -0.3520 -0.1446
N -0.9523 -0.2245 -1.5977

Rotational constants (GHz): 2.965, 0.944, 0.838

**C[Si](C)(C)[C@H](N)[C@H]1NS[C@@H]2C[C@H](C(=O)[C@@H]3CCN[C@@H](C#N)C3)C[C@H]12, C17H30N4OSSi**

54
C[Si](C)(C)[C@H](N)[C@H]1NS[C@@H]2C[C@H](C(=O)[C@@H]3CCN[C@@H](C#N)C3)C[C@H]12
H -0.2241 -0.8871 1.8936
H -0.2675 1.5639 2.0055
O 2.9230 -0.5199 1.4662
H -2.1439 2.6891 -5.8582
N 2.7588 -1.1927 6.1427
H -1.1638 2.8371 -4.3917
C 3.0304 0.2350 4.1878
C 0.1197 1.0923 1.1035
C -2.0307 2.3445 -4.8283
H 3.8462 0.5707 6.1544
H 1.4982 -2.8306 5.9855
H 3.9083 -0.3199 3.8584
C 0.3133 -1.1175 6.0867
H -2.9168 2.6651 -4.2784
H 2.4382 -2.4232 3.7928
C -0.9258 1.0284 -0.0227
H 1.0212 1.2450 -2.1919
C 1.8615 -0.4422 2.0469
C 0.5460 -0.3751 1.3083
N 0.0353 1.2888 -2.4309
N -3.0434 0.2699 -2.2392
H 0.6114 -1.9871 -0.1770
H -2.0241 -1.2869 -3.1279
H -3.0779 1.2822 -2.2471
N -0.6228 -0.5439 6.4522
C 0.5725 -0.8998 -0.1194
H 3.1457 1.2659 3.8516
C -0.5607 -0.0528 -2.2677
H 2.7659 -1.2451 7.1521
H 0.1501 -0.7546 -2.7130
C -0.2399 -0.0186 -5.6448
H 1.4723 -0.5126 -0.6056
H -0.2423 0.2884 -6.6920
H 0.9883 1.6631 0.7683
S -0.7486 2.3182 -1.3009
C 1.5479 -1.8040 5.6239
H -4.2301 -0.0175 -5.2396
H -3.3182 0.0765 -6.7388
H -3.2062 -1.3669 -5.7345
H 0.9030 0.2057 3.8330
H -1.9422 1.0895 0.3601
H 2.1029 0.8338 6.0366
H -1.5480 -0.9725 -0.5801
H 0.6195 0.4456 -5.1607
C -1.8830 -0.2037 -3.0295
C 1.5909 -1.8067 4.0954
C 2.9308 0.1922 5.7034
H -3.8999 -0.0601 -2.6663
C 1.7866 -0.3826 3.5609
C -3.2789 -0.2782 -5.7075
Si -1.8291 0.4889 -4.7996
H -0.1039 -1.1015 -5.6200
H 0.6768 -2.2545 3.7037
C -0.6929 -0.3221 -0.7601

Rotational constants (GHz): 0.590, 0.073, 0.072

**C[Si](C)(C)[C@H](N)[C@H]1NS[C@@H]2C[C@@H](C(=O)[C@H]3CCN[C@H](C#N)C3)C[C@@H]12, C17H30N4OSSi**

54
C[Si](C)(C)[C@H](N)[C@H]1NS[C@@H]2C[C@@H](C(=O)[C@H]3CCN[C@H](C#N)C3)C[C@@H]12
C 0.3031 -0.0123 -1.8643
C 0.6638 1.6783 -0.1608
H -1.9285 -5.6655 -2.9663
H -0.4233 6.1042 2.2541
C -0.0303 2.4933 3.6044
H -1.3334 2.5934 -0.5377
H -0.6377 -1.5858 0.3595
H -0.9245 -3.1832 0.3415
H -2.5480 -4.4434 -1.8557
H -2.0952 -3.9859 -3.4989
H 1.5275 2.9144 2.1825
H 1.3549 -5.2861 -0.3229
N -0.4065 4.8804 3.9248
H -0.1904 3.5305 5.4833
H -1.2845 3.9114 1.5782
C -0.0228 -1.4258 -2.3702
C -0.5694 2.0267 -1.0675
C 0.0970 -2.5475 -1.3326
C -1.0163 0.6464 -1.4953
Si -0.0870 -4.2831 -2.0856
H 0.1724 4.2865 0.6512
H 1.1379 -5.4700 -3.8700
C -0.2032 4.0487 1.6468
N -0.8791 -2.3624 -0.2474
C 1.6983 3.8921 4.6732
H 0.4622 1.6116 4.0109
H 1.1206 -0.4343 0.1140
H 2.1271 -4.1691 -3.2120
C 0.3676 -5.4993 -0.7357
H -1.1034 2.3063 3.6074
S -2.0004 0.2559 -2.9525
C 0.1918 1.5727 1.2777
O -0.3703 0.5748 1.6846
H 1.4149 2.4648 -0.2290
H -0.2399 2.6106 -1.9283
H -1.4696 0.1337 -0.6454
H 1.1691 5.4105 2.5866
C 1.2060 0.3105 -0.6760
H 0.6500 -1.6639 -3.1966
C 0.0895 5.2046 2.5901
C 0.2344 3.7064 4.4958
H 1.1389 -2.5100 -0.9728
C 0.4395 2.7626 2.1824
N -1.4199 -1.3788 -2.9038
H -0.3498 -5.4835 0.0869
H -0.2956 5.6724 4.5430
C -1.8292 -4.6235 -2.6566
H 0.3842 -6.5179 -1.1267
H 2.2551 0.3827 -0.9569
H -1.9929 -1.8408 -2.2020
H 0.6755 0.5546 -2.7236
N 2.8373 4.0755 4.7655
C 1.1124 -4.4409 -3.5080
H 0.8199 -3.8037 -4.3433

Rotational constants (GHz): 0.443, 0.086, 0.078